**Enthalpies of homolysis (calculated, isolated molecules, 298.15 K, some bonds left out, machine-learned potential, ±2 kJ/mol)**

BrC1CCCC(C2CC2)O1

bond: radicals formed | enthalpy of homolysis (kJ/mol)
- C-H: BrC1CCCC(C2[CH]C2)O1 + hydrogen atom, [H] | 457
- C-H: BrC1CCCC([C]2CC2)O1 + hydrogen atom, [H] | 451
- C-H: BrC1CC[CH]C(C2CC2)O1 + hydrogen atom, [H] | 420
- C-H: BrC1C[CH]CC(C2CC2)O1 + hydrogen atom, [H] | 417
- C-C: BrC1CCC[CH]O1 + [CH]1CC1 | 415
- C-H: Br[C]1CCCC(C2CC2)O1 + hydrogen atom, [H] | 410
- C-H: BrC1CCC[C](C2CC2)O1 + hydrogen atom, [H] | 398
- C-Br: bromine atom, [Br] + [CH]1CCCC(C2CC2)O1 | 299

O=C(NCCl)c1cccc(Cl)c1

- C-H: O=C(NCCl)c1cc[c]c(Cl)c1 + hydrogen atom, [H] | 480
- C-H: O=C(NCCl)c1c[c]cc(Cl)c1 + hydrogen atom, [H] | 474
- C-H: O=C(NCCl)c1[c]c(Cl)ccc1 + hydrogen atom, [H] | 470
- C-H: O=C(NCCl)c1[c]ccc(Cl)c1 + hydrogen atom, [H] | 466
- N-H: O=C([N]CCl)c1cccc(Cl)c1 + hydrogen atom, [H] | 455
- C-C: O=[C]NCCl + Clc1c[c]ccc1 | 425
- C-Cl: O=C(NCCl)c1c[c]ccc1 + chlorine atom, [Cl] | 404
- C-N: O=[C]c1cccc(Cl)c1 + [NH]CCl | 400
- C-H: O=C(N[CH]Cl)c1cccc(Cl)c1 + hydrogen atom, [H] | 395
- C-N: [NH]C(=O)c1cccc(Cl)c1 + [CH2]Cl | 389
- C-Cl: [CH2]NC(=O)c1cccc(Cl)c1 + chlorine atom, [Cl] | 324

CS(=O)CSSC[SiH3]

- C-H: [CH2]S(=O)CSSC[SiH3] + hydrogen atom, [H] | 426
- C-H: CS(=O)[CH]SSC[SiH3] + hydrogen atom, [H] | 398
- C-H: CS(=O)CSS[CH][SiH3] + hydrogen atom, [H] | 389
- Si-H: CS(=O)CSSC[SiH2] + hydrogen atom, [H] | 387
- C-Si: [CH2]SSCS(C)=O + [SiH3] | 343
- S-S: CS(=O)C[S] + [SiH3]C[S] | 273
- C-S: CS(=O)CS[S] + [CH2][SiH3] | 252
- C-S: [CH2]S(C)=O + [SiH3]CS[S] | 250
- C-S: methyl radical, [CH3] + O=[S]CSSC[SiH3] | 235
- C-S: C[S]=O + [CH2]SSC[SiH3] | 207

CCCOC(=O)C(O)C=O

- O-H: CCCOC(=O)C([O])C=O + hydrogen atom, [H] | 460
- C-H: [CH2]CCOC(=O)C(O)C=O + hydrogen atom, [H] | 427
- C-O: CCC[O] + O=[C]C(O)C=O | 420
- C-H: C[CH]COC(=O)C(O)C=O + hydrogen atom, [H] | 416
- C-H: CC[CH]OC(=O)C(O)C=O + hydrogen atom, [H] | 414
- C-O: [CH2]CC + [O]C(=O)C(O)C=O | 387
- C-C: methyl radical, [CH3] + [CH2]COC(=O)C(O)C=O | 383
- C-C: ethyl radical, [CH2]C + [CH2]OC(=O)C(O)C=O | 379
- C-H: CCCOC(=O)C(O)[C]=O + hydrogen atom, [H] | 378
- C-O: CCCOC(=O)[CH]C=O + hydroxyl radical, [OH] | 358
- C-H: CCCOC(=O)[C](O)C=O + hydrogen atom, [H] | 319
- C-C: CCCO[C]=O + O=C[CH]O | 294
- C-C: CCCOC(=O)[CH]O + formyl radical, [CH]=O | 278

NC(=O)C1CCCC(C2CC2)O1

- N-H: [NH]C(=O)C1CCCC(C2CC2)O1 + hydrogen atom, [H] | 486
- C-H: NC(=O)C1CCCC(C2[CH]C2)O1 + hydrogen atom, [H] | 457
- C-H: NC(=O)C1CCCC([C]2CC2)O1 + hydrogen atom, [H] | 451
- C-N: amino radical, [NH2] + O=[C]C1CCCC(C2CC2)O1 | 427
- C-H: NC(=O)C1CC[CH]C(C2CC2)O1 + hydrogen atom, [H] | 421
- C-H: NC(=O)C1[CH]CCC(C2CC2)O1 + hydrogen atom, [H] | 421
- C-H: NC(=O)C1C[CH]CC(C2CC2)O1 + hydrogen atom, [H] | 415
- C-C: NC(=O)C1CCC[CH]O1 + [CH]1CC1 | 410
- C-H: NC(=O)C1CCC[C](C2CC2)O1 + hydrogen atom, [H] | 395
- C-C: N[C]=O + [CH]1CCCC(C2CC2)O1 | 363

Sc1ccc(Cc2ccccc2)nn1

- C-H: Sc1ccc(Cc2cc[c]cc2)nn1 + hydrogen atom, [H] | 473
- C-H: Sc1ccc(Cc2c[c]ccc2)nn1 + hydrogen atom, [H] | 471
- C-H: Sc1ccc(Cc2[c]cccc2)nn1 + hydrogen atom, [H] | 471
- C-H: Sc1c[c]c(Cc2ccccc2)nn1 + hydrogen atom, [H] | 467
- C-H: Sc1[c]cc(Cc2ccccc2)nn1 + hydrogen atom, [H] | 466
- C-C: [CH2]c1ccc(S)nn1 + phenyl radical, [c]1ccccc1 | 386
- C-C: Sc1cc[c]nn1 + benzyl radical, [CH2]c1ccccc1 | 376
- S-H: [S]c1ccc(Cc2ccccc2)nn1 + hydrogen atom, [H] | 363
- C-S: sulfanyl radical, [SH] + [c]1ccc(Cc2ccccc2)nn1 | 360
- C-H: Sc1ccc([CH]c2ccccc2)nn1 + hydrogen atom, [H] | 353